Calculated bonds broken and formed (gas phase, 298.15 K, bond dissociation enthalpies in kcal/mol, ±0.5 kcal/mol):

CCCC(C)CC(N)=O + hydrogen ([H][H]) -> ammonia (N) + CCCC(C)CC=O; broken N-C in CCCC(C)CC(N)=O 98.5, H-H in hydrogen ([H][H]) 104.1; formed N-H in ammonia (N) 107.2, C-H in CCCC(C)CC=O 89.0; ΔH 202.6 - 196.2 = 6.4 kcal/mol

CCCC(C)CCl + chlorine (ClCl) -> CC(Cl)CC(C)CCl + hydrogen chloride (Cl); broken C-H in CCCC(C)CCl 98.5, Cl-Cl in chlorine (ClCl) 57.8; formed C-Cl in CC(Cl)CC(C)CCl 86.1, H-Cl in hydrogen chloride (Cl) 103.0; ΔH 156.3 - 189.1 = -32.8 kcal/mol